Geometry and vibrations (computed, isolated molecules, Å, at the energy minimum):

**C[C@H]1NCC[C@H]1NC(=O)[C@]12CSCC[C@H]1NCO2, C12H21N3O2S**

39
C[C@H]1NCC[C@H]1NC(=O)[C@]12CSCC[C@H]1NCO2
C -0.387 -2.923 -1.639
C -1.280 -1.928 -2.346
N -2.614 -1.849 -1.756
C -3.173 -0.633 -2.344
C -2.024 0.392 -2.410
C -0.742 -0.469 -2.431
N 0.212 -0.101 -1.391
C -0.046 -0.071 -0.076
O -1.116 -0.385 0.442
C 1.111 0.395 0.803
C 1.521 -0.764 1.709
S 2.535 -0.243 3.105
C 1.343 0.857 3.938
C 0.236 1.370 3.017
C 0.681 1.669 1.598
N 1.841 2.555 1.501
C 2.361 2.239 0.202
O 2.228 0.812 0.028
H 0.612 -2.931 -2.074
H -0.300 -2.681 -0.581
H -0.809 -3.923 -1.725
H -1.420 -2.251 -3.384
H -2.480 -1.667 -0.765
H -3.528 -0.869 -3.349
H -4.020 -0.279 -1.762
H -2.088 1.041 -3.282
H -2.023 1.017 -1.520
H -0.197 -0.339 -3.365
H 1.152 0.158 -1.642
H 2.134 -1.461 1.137
H 0.634 -1.289 2.060
H 1.934 1.686 4.328
H 0.906 0.338 4.788
H -0.567 0.637 2.949
H -0.189 2.273 3.457
H -0.147 2.138 1.063
H 2.529 2.243 2.179
H 1.771 2.746 -0.565
H 3.412 2.492 0.103

Frequencies (harmonic, cm-1): 27, 36, 65, 78, 120, 138, 153, 168, 183, 205, 226, 236, 254, 285, 304, 328, 363, 380, 395, 450, 483, 535, 557, 616, 616, 625, 670, 694, 698, 723, 748, 772, 798, 827, 845, 874, 878, 887, 911, 932, 935, 952, 963, 981, 995, 1018, 1040, 1044, 1066, 1077, 1097, 1119, 1134, 1142, 1151, 1167, 1181, 1194, 1216, 1229, 1243, 1251, 1255, 1272, 1283, 1300, 1307, 1324, 1327, 1343, 1354, 1367, 1379, 1380, 1390, 1399, 1401, 1421, 1456, 1487, 1489, 1492, 1502, 1509, 1512, 1515, 1516, 1533, 1574, 1711, 3007, 3032, 3041, 3044, 3048, 3058, 3063, 3067, 3069, 3082, 3099, 3115, 3115, 3119, 3126, 3130, 3131, 3145, 3482, 3491, 3613
Zero-point energy: 213.2 kcal/mol
Entropy at 298.15 K (vibrations below 60 cm^-1 counted as 60): 545.0 J/(mol K)
Rotational constants (GHz): 0.798, 0.230, 0.221

**C[C@H]1NCC[C@@H]1NC(=O)[C@]12CSCC[C@H]1NCO2, C12H21N3O2S**

39
C[C@H]1NCC[C@@H]1NC(=O)[C@]12CSCC[C@H]1NCO2
C 3.464 -1.422 1.940
C 2.643 -0.761 0.843
N 3.508 -0.341 -0.264
C 3.555 -1.501 -1.157
C 2.135 -2.079 -1.162
C 1.602 -1.757 0.248
N 0.239 -1.241 0.246
C -0.116 -0.085 -0.334
O 0.665 0.688 -0.883
C -1.600 0.259 -0.254
C -2.151 0.360 -1.674
S -3.734 1.219 -1.758
C -3.216 2.851 -1.133
C -1.933 2.811 -0.302
C -1.780 1.577 0.566
N -2.923 1.300 1.434
C -2.775 -0.101 1.700
O -2.328 -0.721 0.475
H 4.203 -0.723 2.326
H 2.823 -1.748 2.760
H 3.992 -2.297 1.559
H 2.135 0.114 1.246
H 3.001 0.387 -0.755
H 4.268 -2.227 -0.763
H 3.899 -1.206 -2.145
H 1.529 -1.554 -1.898
H 2.099 -3.145 -1.382
H 1.568 -2.657 0.861
H -0.518 -1.790 0.619
H -2.336 -0.644 -2.055
H -1.421 0.847 -2.318
H -3.093 3.536 -1.970
H -4.051 3.212 -0.533
H -1.060 2.850 -0.954
H -1.902 3.699 0.330
H -0.899 1.703 1.199
H -3.768 1.409 0.882
H -3.709 -0.570 1.992
H -2.014 -0.252 2.470

Frequencies (harmonic, cm-1): 27, 37, 54, 76, 110, 134, 150, 164, 177, 204, 228, 246, 256, 289, 309, 326, 367, 370, 389, 459, 482, 524, 563, 601, 605, 619, 684, 695, 698, 723, 750, 796, 800, 829, 857, 875, 884, 886, 911, 929, 936, 943, 963, 991, 993, 1009, 1033, 1040, 1067, 1084, 1100, 1119, 1140, 1142, 1145, 1153, 1162, 1182, 1216, 1229, 1243, 1244, 1251, 1270, 1276, 1294, 1304, 1309, 1327, 1329, 1352, 1356, 1379, 1385, 1390, 1401, 1407, 1411, 1457, 1486, 1492, 1496, 1499, 1502, 1506, 1515, 1517, 1533, 1568, 1711, 3031, 3033, 3046, 3049, 3057, 3063, 3065, 3068, 3075, 3085, 3099, 3107, 3112, 3115, 3125, 3128, 3132, 3143, 3490, 3504, 3618
Zero-point energy: 213.1 kcal/mol
Entropy at 298.15 K (vibrations below 60 cm^-1 counted as 60): 547.4 J/(mol K)
Rotational constants (GHz): 0.847, 0.213, 0.203

**C[C@H]1NCC[C@@H]1NC(=O)[C@]12CSCC[C@@H]1NCO2, C12H21N3O2S**

39
C[C@H]1NCC[C@@H]1NC(=O)[C@]12CSCC[C@@H]1NCO2
C 1.480 3.724 -0.111
C 0.472 2.589 -0.080
N -0.894 3.089 -0.262
C -1.105 3.199 -1.715
C -0.018 2.333 -2.405
C 0.685 1.617 -1.254
N 0.005 0.359 -0.984
C 0.479 -0.518 -0.073
O 1.489 -0.294 0.582
C -0.305 -1.843 0.015
C -1.801 -1.625 0.129
S -2.130 -0.688 1.646
C -1.343 -1.792 2.854
C 0.114 -2.127 2.536
C 0.170 -2.744 1.157
N 1.448 -3.238 0.660
C 1.137 -3.499 -0.725
O 0.052 -2.606 -1.134
H 1.431 4.273 -1.053
H 2.493 3.342 0.007
H 1.271 4.426 0.693
H 0.541 2.062 0.870
H -1.528 2.396 0.111
H -2.114 2.877 -1.966
H -1.012 4.238 -2.027
H -0.431 1.630 -3.130
H 0.694 2.957 -2.939
H 1.741 1.423 -1.443
H -0.685 0.033 -1.638
H -2.222 -1.040 -0.687
H -2.309 -2.590 0.149
H -1.426 -1.265 3.803
H -1.937 -2.704 2.924
H 0.483 -2.845 3.270
H 0.732 -1.234 2.580
H -0.518 -3.600 1.144
H 2.106 -2.467 0.712
H 0.759 -4.514 -0.849
H 1.998 -3.334 -1.367

Frequencies (harmonic, cm-1): 16, 34, 54, 92, 102, 123, 132, 158, 185, 211, 217, 230, 277, 295, 309, 321, 348, 370, 390, 416, 432, 464, 489, 557, 590, 652, 678, 711, 717, 747, 760, 780, 792, 822, 836, 848, 874, 894, 906, 916, 930, 942, 970, 993, 1004, 1015, 1025, 1036, 1045, 1079, 1092, 1110, 1112, 1138, 1158, 1162, 1165, 1196, 1212, 1223, 1225, 1233, 1255, 1260, 1276, 1283, 1313, 1317, 1320, 1332, 1345, 1350, 1368, 1388, 1390, 1398, 1410, 1423, 1471, 1476, 1481, 1494, 1496, 1500, 1503, 1509, 1526, 1537, 1547, 1719, 2985, 3039, 3043, 3055, 3055, 3058, 3062, 3063, 3073, 3096, 3101, 3111, 3116, 3117, 3120, 3127, 3134, 3134, 3503, 3526, 3640
Zero-point energy: 212.5 kcal/mol
Entropy at 298.15 K (vibrations below 60 cm^-1 counted as 60): 550.6 J/(mol K)
Rotational constants (GHz): 0.645, 0.273, 0.242

**O=[N+]([O-])/C=C(\S)C1CC1, C5H7NO2S**

16
O=[N+]([O-])/C=C(\S)C1CC1
O 2.223 -2.287 -0.955
N 1.027 -2.510 -0.776
O 0.464 -3.562 -1.056
C 0.220 -1.477 -0.200
C 0.697 -0.267 0.136
S 2.362 0.216 -0.050
C -0.223 0.742 0.725
C -0.744 1.857 -0.144
C -1.677 0.792 0.360
H -0.803 -1.774 -0.057
H 2.122 1.456 0.402
H 0.033 1.015 1.740
H -0.805 2.844 0.287
H -0.477 1.823 -1.190
H -2.374 1.050 1.141
H -2.044 0.081 -0.364

Frequencies (harmonic, cm-1): 55, 74, 134, 161, 218, 279, 352, 421, 431, 480, 599, 720, 733, 749, 796, 823, 843, 880, 943, 993, 1031, 1060, 1085, 1096, 1132, 1170, 1205, 1233, 1291, 1380, 1403, 1474, 1515, 1557, 1653, 2670, 3150, 3158, 3162, 3240, 3253, 3268
Zero-point energy: 74.2 kcal/mol
Entropy at 298.15 K (vibrations below 60 cm^-1 counted as 60): 394.9 J/(mol K)
Rotational constants (GHz): 2.217, 0.990, 0.715

**O=C(CS)Cc1ccccc1, C9H10OS**

21
O=C(CS)Cc1ccccc1
O -0.236 2.808 -0.817
C -0.600 1.659 -0.934
C -0.447 0.928 -2.249
S -2.038 0.915 -3.123
C -1.208 0.880 0.213
C -0.194 -0.105 0.744
C 0.995 0.360 1.310
C 1.947 -0.535 1.783
C 1.724 -1.906 1.694
C 0.544 -2.376 1.130
C -0.408 -1.479 0.656
H -0.195 -0.119 -2.087
H 0.317 1.406 -2.854
H -2.135 2.244 -3.246
H -2.093 0.350 -0.140
H -1.502 1.593 0.981
H 1.169 1.426 1.376
H 2.862 -0.162 2.221
H 2.465 -2.600 2.063
H 0.363 -3.439 1.059
H -1.328 -1.848 0.220

Frequencies (harmonic, cm-1): 25, 31, 69, 89, 173, 223, 263, 314, 391, 410, 468, 504, 544, 628, 659, 712, 736, 752, 808, 836, 840, 862, 933, 952, 991, 1008, 1019, 1028, 1050, 1096, 1126, 1173, 1190, 1201, 1220, 1243, 1287, 1306, 1337, 1366, 1466, 1480, 1490, 1532, 1632, 1652, 1766, 2703, 3064, 3078, 3126, 3153, 3172, 3176, 3188, 3198, 3209
Zero-point energy: 104.3 kcal/mol
Entropy at 298.15 K (vibrations below 60 cm^-1 counted as 60): 433.5 J/(mol K)
Rotational constants (GHz): 1.945, 0.520, 0.451

**CC(C)(C)CCCCCC(N)=O, C10H21NO**

33
CC(C)(C)CCCCCC(N)=O
C 2.458 -2.034 0.480
C 1.839 -1.163 1.572
C 1.032 -2.038 2.528
C 2.961 -0.483 2.355
C 0.958 -0.066 0.959
C -0.223 -0.528 0.115
C -1.012 0.645 -0.449
C -2.190 0.203 -1.305
C -2.946 1.377 -1.908
C -2.120 2.106 -2.951
N -2.374 3.439 -3.065
O -1.297 1.547 -3.648
H 3.160 -2.747 0.916
H 3.002 -1.423 -0.242
H 1.700 -2.602 -0.059
H 0.251 -2.590 2.006
H 0.560 -1.432 3.304
H 1.681 -2.765 3.018
H 3.618 -1.223 2.813
H 2.554 0.147 3.148
H 3.565 0.148 1.700
H 0.583 0.565 1.773
H 1.594 0.578 0.342
H -0.891 -1.155 0.711
H 0.128 -1.144 -0.716
H -0.345 1.270 -1.050
H -1.374 1.269 0.374
H -2.878 -0.393 -0.702
H -1.833 -0.431 -2.117
H -3.850 1.030 -2.415
H -3.265 2.074 -1.130
H -1.938 3.942 -3.815
H -3.107 3.876 -2.542

Frequencies (harmonic, cm-1): 18, 24, 40, 82, 100, 100, 146, 178, 215, 235, 262, 270, 280, 283, 336, 346, 382, 411, 440, 472, 515, 525, 614, 659, 736, 761, 767, 827, 886, 922, 938, 950, 952, 959, 1015, 1028, 1044, 1072, 1081, 1090, 1107, 1119, 1163, 1210, 1246, 1264, 1288, 1296, 1298, 1321, 1342, 1352, 1354, 1400, 1400, 1402, 1415, 1426, 1429, 1471, 1480, 1485, 1487, 1493, 1493, 1494, 1511, 1514, 1514, 1525, 1628, 1769, 2999, 3010, 3020, 3023, 3026, 3029, 3032, 3038, 3041, 3055, 3076, 3080, 3095, 3096, 3098, 3100, 3101, 3108, 3111, 3610, 3751
Zero-point energy: 188.9 kcal/mol
Entropy at 298.15 K (vibrations below 60 cm^-1 counted as 60): 516.0 J/(mol K)
Rotational constants (GHz): 2.090, 0.287, 0.280